Computed reaction energies (isolated molecules, 298.15 K, machine-learned potential, ±0.03 eV)

reaction: heat of reaction (eV)
- O=C(O)C1=NCCO1 + C (methane) = CC1=NCCO1 + O=CO (formic acid): 0.007
- O=C(O)C1=NCCO1 + ClCl (chlorine) = O=C(O)C1=NCC(Cl)O1 + Cl (hydrogen chloride): -1.312
- COC(=O)CC(N)CS + C (methane) = CC(N)CS + COC(C)=O (methyl acetate): 0.145
- COC(=O)CC(N)CS + O (water) = CO (methanol) + NC(CS)CC(=O)O: 0.215